Enthalpies of isomers, computed (gas phase, 298.15 K, ±1.1 kJ/mol)

**C9H10N4O3**

isomer,ΔH relative to the lowest isomer listed (kJ/mol)
C#C[C@@H]1O[C@H]1NC(=O)[C@H](OC)c1nnc[nH]1,6.8
C#C[C@@H]1O[C@@H]1NC(=O)[C@@H](OC)c1nnc[nH]1,0.8
C#C[C@@H]1O[C@@H]1NC(=O)[C@H](OC)c1nnc[nH]1,0.0
C#C[C@@H]1O[C@H]1NC(=O)[C@@H](OC)c1nnc[nH]1,5.9

**C12H11NS2**

isomer,ΔH relative to the lowest isomer listed (kJ/mol)
C=C[C@@H](S/C=C\S)c1ccc(C#N)cc1,0.0
C=C[C@@H](S/C=C/S)c1ccc(C#N)cc1,6.6